Conformers (calculated, isolated molecules, atoms numbered as in the SMILES, hydrogens last, ±0.1 kcal/mol)

OCC/N=C/CC(F)(F)F:

conformer: shape | energy above the lowest (kcal/mol)
1: H11-O1-C2-C3 -49°; O1-C2-C3-N4 60°; C2-C3-N4-C5 131°; N4-C5-C6-C7 124°; C5-C6-C7-F8 -61° | 0.00
2: H11-O1-C2-C3 -169°; O1-C2-C3-N4 69°; C2-C3-N4-C5 -108°; N4-C5-C6-C7 126°; C5-C6-C7-F8 -60° | 1.16

OCC/N=C\CC(F)(F)F:

1: H11-O1-C2-C3 51°; O1-C2-C3-N4 -57°; C2-C3-N4-C5 -162°; N4-C5-C6-C7 106°; C5-C6-C7-F8 58°; hydrogen bond O1-H···N4 2.29 Å | 0.00
2: H11-O1-C2-C3 -76°; O1-C2-C3-N4 68°; C2-C3-N4-C5 -97°; N4-C5-C6-C7 140°; C5-C6-C7-F8 62° | 0.17
3: H11-O1-C2-C3 -52°; O1-C2-C3-N4 58°; C2-C3-N4-C5 170°; N4-C5-C6-C7 114°; C5-C6-C7-F8 57° | 0.27
4: H11-O1-C2-C3 -171°; O1-C2-C3-N4 71°; C2-C3-N4-C5 -98°; N4-C5-C6-C7 -100°; C5-C6-C7-F8 64° | 0.76
5: H11-O1-C2-C3 170°; O1-C2-C3-N4 -71°; C2-C3-N4-C5 95°; N4-C5-C6-C7 112°; C5-C6-C7-F8 -64° | 0.82

CN(C)C1(F)CCCCC1:

1: C1-N2-C4-F5 -65°; N2 on C4 axial; F5 on C4 equatorial | 0.00
2: C1-N2-C4-F5 -73° | 5.42